## Computed electron affinities of radicals (isolated molecules, 298.15 K, ±0.4 kcal/mol)

radical	anion	electron affinity (kcal/mol)
FCC=NC[S]	FCC=NC[S-]	55.6
N#C[CH]C=NCC1CC1	N#C[CH-]C=NCC1CC1	56.2
N#C[CH]C=NCC(F)(F)F	N#C[CH-]C=NCC(F)(F)F	63.2
N#CC=NC[O]	N#CC=NC[O-]	70.1